**Reaction energies, calculated (gas phase, 298.15 K, from a machine-learned potential, ±3 kJ/mol)**

reaction	type	ΔH (kJ/mol)	ΔG (kJ/mol)
COCc1cc[nH]n1 + ClCl = COCc1n[nH]cc1Cl + Cl	chlorination of the aromatic ring	-107.1	-104.7
COCc1cc[nH]n1 + O[N+](=O)[O-] = COCc1n[nH]cc1[N+](=O)[O-] + O	nitration of the aromatic ring with nitric acid	-112.6	-106.3
COCc1cc[nH]n1 + ClCl = ClCOCc1cc[nH]n1 + Cl	chlorination of a saturated carbon	-136.2	-132.6
COCc1cc[nH]n1 + O[N+](=O)[O-] = COCc1cc([N+](=O)[O-])[nH]n1 + O	nitration of the aromatic ring with nitric acid	-109.8	-103.8
COCc1cc[nH]n1 + ClCl = COCc1cc(Cl)[nH]n1 + Cl	chlorination of the aromatic ring	-110.1	-108.3
COCc1cc[nH]n1 + ClCl = COC(Cl)c1cc[nH]n1 + Cl	chlorination of a saturated carbon	-137.3	-134.5
COc1cc(S)[nH]n1 + O[N+](=O)[O-] = COc1n[nH]c(S)c1[N+](=O)[O-] + O	nitration of the aromatic ring with nitric acid	-112.5	-104.7
COc1cc(S)[nH]n1 + ClCl = Sc1cc(OCCl)n[nH]1 + Cl	chlorination of a saturated carbon	-122.8	-119.9
COc1cc(S)[nH]n1 + ClCl = COc1n[nH]c(S)c1Cl + Cl	chlorination of the aromatic ring	-103.0	-104.4
COc1cc[nH]n1 + ClCl = COc1cc(Cl)[nH]n1 + Cl	chlorination of the aromatic ring	-111.2	-109.8
COc1cc[nH]n1 + O[N+](=O)[O-] = COc1cc([N+](=O)[O-])[nH]n1 + O	nitration of the aromatic ring with nitric acid	-111.2	-105.6
COc1cc[nH]n1 + ClCl = COc1n[nH]cc1Cl + Cl	chlorination of the aromatic ring	-104.0	-102.7
COc1cc[nH]n1 + ClCl = ClCOc1cc[nH]n1 + Cl	chlorination of a saturated carbon	-123.6	-121.6
COc1cc[nH]n1 + O[N+](=O)[O-] = COc1n[nH]cc1[N+](=O)[O-] + O	nitration of the aromatic ring with nitric acid	-108.4	-102.9